**Calculated conformers (gas phase, atoms numbered as in the SMILES, hydrogens last, ±0.1 kcal/mol)**

CS(=O)(=O)[C@H]1C[C@H](C(=O)O)CCC1=O:

conformer	shape	ΔE (kcal/mol)
1	C1-S2-C5-C6 165°; C6-C7-C8-O9 -15°; C7-C8-O10-H22 178°	0.00
2	C1-S2-C5-C6 166°; C6-C7-C8-O9 -111°; C7-C8-O10-H22 -179°	0.46
3	C1-S2-C5-C6 164°; C6-C7-C8-O9 -33°; C7-C8-O10-H22 176°	2.47
4	C1-S2-C5-C6 76°; C6-C7-C8-O9 -5°; C7-C8-O10-H22 180°	2.85
5	C1-S2-C5-C6 72°; C6-C7-C8-O9 -122°; C7-C8-O10-H22 179°	3.43

CS(=O)(=O)[C@H]1C[C@@H](C(=O)O)CCC1=O:

conformer	shape	ΔE (kcal/mol)
1	C1-S2-C5-C6 179°; C6-C7-C8-O9 112°; C7-C8-O10-H22 178°	0.00
2	C1-S2-C5-C6 -69°; C6-C7-C8-O9 22°; C7-C8-O10-H22 -178°	0.09
3	C1-S2-C5-C6 -70°; C6-C7-C8-O9 107°; C7-C8-O10-H22 178°	0.29
4	C1-S2-C5-C6 179°; C6-C7-C8-O9 15°; C7-C8-O10-H22 -178°	0.31

CS(=O)(=O)[C@H]1C[C@H](C2CC2)CCC1=O:

conformer	shape	ΔE (kcal/mol)
1	C1-S2-C5-C6 164°; C6-C7-C8-C9 -153°	0.00
2	C1-S2-C5-C6 179°; C6-C7-C8-C9 152°	1.58
3	C1-S2-C5-C6 164°; C6-C7-C8-C9 151°	1.62
4	C1-S2-C5-C6 -69°; C6-C7-C8-C9 150°	1.90
5	C1-S2-C5-C6 171°; C6-C7-C8-C9 -173°	2.36

CS(=O)(=O)[C@H]1C[C@@H](C2CC2)CCC1=O:

conformer	shape	ΔE (kcal/mol)
1	C1-S2-C5-C6 179°; C6-C7-C8-C9 -153°	0.00
2	C1-S2-C5-C6 -70°; C6-C7-C8-C9 -83°	0.29
3	C1-S2-C5-C6 170°; C6-C7-C8-C9 -83°	0.37
4	C1-S2-C5-C6 179°; C6-C7-C8-C9 44°	1.61
5	C1-S2-C5-C6 179°; C6-C7-C8-C9 79°	1.71

CS(=O)(=O)[C@H]1C[C@H](Cl)CCC1=O:

conformer	shape	ΔE (kcal/mol)
1	C1-S2-C5-C6 166°	0.00
2	C1-S2-C5-C6 176°	1.40
3	C1-S2-C5-C6 169°	2.17
4	C1-S2-C5-C6 -72°	2.46
5	C1-S2-C5-C6 167°	2.91

CS(=O)(=O)[C@H]1C[C@@H](Cl)CCC1=O:

conformer	shape	ΔE (kcal/mol)
1	C1-S2-C5-C6 178°	0.00
2	C1-S2-C5-C6 -70°	0.21
3	C1-S2-C5-C6 153°	0.33
4	C1-S2-C5-C6 170°	0.35
5	C1-S2-C5-C6 168°	0.73